## Calculated conformers (isolated molecules, atoms numbered as in the SMILES, hydrogens last, from a machine-learned potential, ±0.4 kJ/mol)

### CCC(=O)CC#N

conformer	shape	energy above the lowest (kJ/mol)
1	C1-C2-C3-O4 -5°; C2-C3-C5-C6 27°	0.0
2	C1-C2-C3-O4 -117°; C2-C3-C5-C6 32°	3.5
3	C1-C2-C3-O4 1°; C2-C3-C5-C6 180°	5.1
4	C1-C2-C3-O4 -129°; C2-C3-C5-C6 168°	10.9

### CCC(=O)CCc1ccccc1

conformer	shape	energy above the lowest (kJ/mol)
1	C1-C2-C3-O4 4°; C2-C3-C5-C6 109°; C3-C5-C6-C7 -60°; C5-C6-C7-C8 97°	0.0
2	C1-C2-C3-O4 0°; C2-C3-C5-C6 115°; C3-C5-C6-C7 -62°; C5-C6-C7-C8 93°	0.0
3	C1-C2-C3-O4 0°; C2-C3-C5-C6 -180°; C3-C5-C6-C7 -180°; C5-C6-C7-C8 89°	2.4
4	C1-C2-C3-O4 97°; C2-C3-C5-C6 140°; C3-C5-C6-C7 -69°; C5-C6-C7-C8 93°	2.6

### CCC(=O)COS(C)(=O)=O

conformer	shape	energy above the lowest (kJ/mol)
1	C1-C2-C3-O4 9°; C2-C3-C5-O6 -173°; C3-C5-O6-S7 77°; C5-O6-S7-C8 -115°	0.0
2	C1-C2-C3-O4 -12°; C2-C3-C5-O6 168°; C3-C5-O6-S7 -74°; C5-O6-S7-C8 117°	0.1
3	C1-C2-C3-O4 84°; C2-C3-C5-O6 168°; C3-C5-O6-S7 -75°; C5-O6-S7-C8 115°	2.5
4	C1-C2-C3-O4 120°; C2-C3-C5-O6 -176°; C3-C5-O6-S7 78°; C5-O6-S7-C8 -116°	6.3

### CCCC(=O)CC

conformer	shape	energy above the lowest (kJ/mol)
1	C1-C2-C3-C4 69°; C2-C3-C4-O5 16°; C3-C4-C6-C7 -173°	0.0
2	C1-C2-C3-C4 180°; C2-C3-C4-O5 -1°; C3-C4-C6-C7 -179°	0.5
3	C1-C2-C3-C4 179°; C2-C3-C4-O5 -91°; C3-C4-C6-C7 -172°	3.5
4	C1-C2-C3-C4 -71°; C2-C3-C4-O5 -13°; C3-C4-C6-C7 -88°	3.9

### CCCC(=O)CC#N

conformer	shape	energy above the lowest (kJ/mol)
1	C1-C2-C3-C4 -71°; C2-C3-C4-O5 -10°; C3-C4-C6-C7 29°	0.0
2	C1-C2-C3-C4 180°; C2-C3-C4-O5 -4°; C3-C4-C6-C7 25°	0.1
3	C1-C2-C3-C4 71°; C2-C3-C4-O5 17°; C3-C4-C6-C7 58°	1.6
4	C1-C2-C3-C4 -180°; C2-C3-C4-O5 -113°; C3-C4-C6-C7 28°	1.8
5	C1-C2-C3-C4 60°; C2-C3-C4-O5 -119°; C3-C4-C6-C7 37°	1.8

### CCCC(=O)CC(=O)OC

conformer	shape	energy above the lowest (kJ/mol)
1	C1-C2-C3-C4 70°; C2-C3-C4-O5 17°; C3-C4-C6-C7 78°; C4-C6-C7-O8 -8°; C6-C7-O9-C10 -180°	0.0
2	C1-C2-C3-C4 -180°; C2-C3-C4-O5 -7°; C3-C4-C6-C7 -76°; C4-C6-C7-O8 8°; C6-C7-O9-C10 -180°	0.5
3	C1-C2-C3-C4 71°; C2-C3-C4-O5 14°; C3-C4-C6-C7 -171°; C4-C6-C7-O8 -100°; C6-C7-O9-C10 -175°	0.8
4	C1-C2-C3-C4 -70°; C2-C3-C4-O5 -22°; C3-C4-C6-C7 -62°; C4-C6-C7-O8 137°; C6-C7-O9-C10 -180°	1.3
5	C1-C2-C3-C4 71°; C2-C3-C4-O5 12°; C3-C4-C6-C7 -37°; C4-C6-C7-O8 103°; C6-C7-O9-C10 178°	1.3